Reaction thermochemistry (calculated, isolated molecules, 298.15 K, machine-learned potential, ±0.03 eV):

| reaction | heat of reaction (eV) |
| --- | --- |
| C#CC(CN)CN + [H][H] → C=CC(CN)CN | -1.719 |
| C#CC(CN)CN + ClCl → C#CC(CN)C(N)Cl + Cl | -1.507 |
| C#CC(CN)CN + C → C#CCCN + CCN | 0.190 |
| C#CC(CN)CN + ClCl → C#CC(Cl)(CN)CN + Cl | -1.308 |
| C#CCC(C)CN + C → C#CCCC + CCN | 0.212 |
| C#CCC(C)CN + [H][H] → C=CCC(C)CN | -1.702 |
| C#CCC(C)CN + ClCl → C#CCC(C)C(N)Cl + Cl | -1.559 |
| C#CCC(C)CN + ClCl → C#CCC(C)(Cl)CN + Cl | -1.469 |
| C#CCC(CN)CC#CC + [H][H] → C=CCC(CN)CC#CC | -1.703 |
| C#CCC(CN)CC#CC + C → C#CCCCC#CC + CCN | 0.212 |
| C#CCC(CN)CC#CC + ClCl → C#CC(Cl)C(CN)CC#CC + Cl | -1.149 |
| C#CCC(CN)CC#CC + ClCl → C#CCC(Cl)(CN)CC#CC + Cl | -1.415 |
| C#CCC(CN)CS(C)=O + ClCl → C#CC(Cl)C(CN)CS(C)=O + Cl | -1.129 |
| C#CCC(CN)CS(C)=O + [H][H] → C=CCC(CN)CS(C)=O | -1.673 |
| C#CCC(CN)CS(C)=O + C → C#CC + CC(CN)CS(C)=O | 0.111 |
| C#CCC(CN)CS(C)=O + C → C#CCCCN + CCS(C)=O | 0.250 |